# Bond dissociation enthalpy by substituent, computed (gas phase, 298.15 K, ±0.02 eV)

| substituent | molecule | product | bond dissociation enthalpy (eV) |
| --- | --- | --- | --- |
| vinyl | C=CCNC(=O)C(N)Cc1ccccc1 | C=CC[NH] + NC([C]=O)Cc1ccccc1 | 4.311 |
| methyl | CCNC(=O)C(N)Cc1ccccc1 | CC[NH] + NC([C]=O)Cc1ccccc1 | 4.301 |
| chloro | NC(Cc1ccccc1)C(=O)NCCl | NC([C]=O)Cc1ccccc1 + [NH]CCl | 4.290 |
| ethyl | CCCNC(=O)C(N)Cc1ccccc1 | CCC[NH] + NC([C]=O)Cc1ccccc1 | 4.331 |
| acetamido | CC(=O)NCNC(=O)C(N)Cc1ccccc1 | CC(=O)NC[NH] + NC([C]=O)Cc1ccccc1 | 4.343 |
| H | CNC(=O)C(N)Cc1ccccc1 | C[NH] + NC([C]=O)Cc1ccccc1 | 4.288 |
| trifluoromethyl | NC(Cc1ccccc1)C(=O)NCC(F)(F)F | NC([C]=O)Cc1ccccc1 + [NH]CC(F)(F)F | 4.359 |
| 2-furyl | NC(Cc1ccccc1)C(=O)NCc1ccco1 | NC([C]=O)Cc1ccccc1 + [NH]Cc1ccco1 | 4.343 |

| substituent | molecule | product | bond dissociation enthalpy (eV) |
| --- | --- | --- | --- |
| ethynyl | C#CCC#CCOC | C#C[CH2] + [C]#CCOC | 4.788 |
| methylthio | COCC#CCSC | [C]#CCOC + [CH2]SC | 5.040 |
| vinyl | C=CCC#CCOC | [CH2]C=C + [C]#CCOC | 4.761 |
| ethyl | CCCC#CCOC | [CH2]CC + [C]#CCOC | 5.412 |
| cyclobutyl | COCC#CCC1CCC1 | [C]#CCOC + [CH2]C1CCC1 | 5.396 |
| fluoro | COCC#CCF | [C]#CCOC + [CH2]F | 5.336 |
| hydroxy | COCC#CCO | [C]#CCOC + [CH2]O | 5.172 |
| 2-oxopropyl | COCC#CCCC(C)=O | [C]#CCOC + [CH2]CC(C)=O | 5.401 |

| substituent | molecule | product | bond dissociation enthalpy (eV) |
| --- | --- | --- | --- |
| carboxy | CSCC(C)(C)C(=O)O | CSC[C](C)C(=O)O + [CH3] | 3.406 |
| methoxy | COC(C)(C)CSC | CO[C](C)CSC + [CH3] | 3.613 |
| methyl | CSCC(C)(C)C | CSC[C](C)C + [CH3] | 3.707 |
| trifluoromethyl | CSCC(C)(C)C(F)(F)F | CSC[C](C)C(F)(F)F + [CH3] | 3.775 |
| methoxycarbonyl | COC(=O)C(C)(C)CSC | COC(=O)[C](C)CSC + [CH3] | 3.412 |
| vinyl | C=CC(C)(C)CSC | C=C[C](C)CSC + [CH3] | 3.082 |
| formyl | CSCC(C)(C)C=O | CSC[C](C)C=O + [CH3] | 3.225 |
| acetamido | CSCC(C)(C)NC(C)=O | CSC[C](C)NC(C)=O + [CH3] | 3.577 |